Geometry (calculated, isolated molecules, Å, at the energy minimum):

24
C10H11N3
H -1.9614 -1.9402 -0.7986
C -1.9161 1.1949 -1.1658
C 3.8090 -0.6260 1.9564
C 1.4211 -1.3166 1.5360
C 2.2864 0.5612 0.3348
H 3.8500 -0.0077 2.8541
N -3.2805 -0.5783 -1.5484
H 4.6330 -0.3254 1.3117
C 1.0614 0.7308 -0.2941
H -0.6322 -1.8030 1.1777
H -1.5517 2.2056 -1.1250
H -4.2695 2.3823 -1.9234
C 2.4887 -0.4649 1.2587
C -1.2951 0.0620 -0.6762
C 0.1886 -1.1475 0.9174
H 3.9702 -1.6590 2.2585
C -3.1426 0.7327 -1.6900
H 0.9331 1.5163 -1.0263
C -0.0070 -0.1226 -0.0103
H -4.9814 0.9739 -2.4278
H 1.5502 -2.1174 2.2523
N -2.1436 -0.9622 -0.9182
N -4.1147 1.4827 -2.3481
H 3.1041 1.2285 0.0945
SMILES: Cc1ccc(-c2cc(N)n[nH]2)cc1